Distorted molecules: calculated positions (Å), displacements from the relaxed shape (Å), forces (kcal/mol/Å, ±0.2) and work on the way back, half of force times distance (kcal/mol); atoms in the order of the SMILES, hydrogens last

## C=C[C@@H](S/C=C\CCO)C(=C)C

C1: at (-0.296, -2.771, 1.993); moved by (0.026, 0.001, 0.031); force (-17.4, 28.1, -87.1); work (1.6)
C2: at (-0.379, -2.807, 0.585); moved by (0.016, 0.053, -0.051); force (2.9, -29.2, 111.9); work (3.6)
C3: at (-0.842, -1.759, -0.342); moved by (-0.027, 0.018, -0.021); force (14.6, 1.0, -14.9); work (0.0)
S4: at (-1.272, -0.167, 0.459); moved by (-0.037, 0.017, -0.006); force (-3.6, -8.1, -3.7); work (0.0)
C5: at (0.293, 0.361, 0.988); moved by (-0.064, 0.007, 0.022); force (47.3, 18.1, -4.2); work (1.5)
C6: at (0.611, 1.643, 1.350); moved by (-0.011, 0.061, -0.076); force (-50.0, -50.6, 3.8); work (1.4)
C7: at (-0.470, 2.736, 1.484); moved by (-0.118, 0.020, -0.017); force (247.4, 26.4, 33.8); work (14.6)
C8: at (-0.073, 3.716, 0.475); moved by (-0.023, -0.033, 0.054); force (-13.0, 68.5, -43.7); work (2.2)
O9: at (-0.224, 3.181, -0.856); moved by (-0.034, -0.032, 0.025); force (7.0, -3.5, 15.6); work (-0.1)
C10: at (0.174, -1.572, -1.508); moved by (0.032, -0.005, -0.037); force (-192.1, 55.1, 24.2); work (3.7)
C11: at (1.344, -1.936, -1.440); moved by (-0.068, 0.039, -0.027); force (214.4, -88.8, 52.4); work (9.7)
C12: at (-0.457, -0.850, -2.631); moved by (-0.039, 0.007, 0.035); force (75.4, -31.8, -78.6); work (3.0)
H13: at (-0.604, -1.840, 2.434); moved by (-0.046, 0.015, -0.050); force (2.5, 2.8, 12.2); work (0.3)
H14: at (-0.014, -3.591, 2.620); moved by (0.015, 0.038, 0.070); force (3.4, -7.9, -3.0); work (0.2)
H15: at (-0.151, -3.795, 0.233); moved by (-0.001, 0.005, 0.081); force (3.2, -2.8, -21.5); work (0.9)
H16: at (-1.789, -2.072, -0.811); moved by (-0.007, -0.008, -0.065); force (3.9, 2.8, 5.4); work (0.2)
H17: at (1.140, -0.367, 0.907); moved by (0.004, 0.028, 0.002); force (-24.4, 11.4, 3.3); work (-0.1)
H18: at (1.613, 1.785, 1.715); moved by (-0.031, -0.004, -0.010); force (4.5, 10.4, -0.6); work (0.1)
H19: at (-1.321, 2.424, 1.334); moved by (0.053, 0.066, -0.036); force (-199.1, -74.3, -29.1); work (7.2)
H20: at (-0.279, 3.095, 2.466); moved by (0.013, -0.103, -0.013); force (-11.6, 16.7, 21.3); work (1.1)
H21: at (0.968, 4.122, 0.579); moved by (0.008, -0.027, 0.013); force (-20.0, -9.5, 5.7); work (-0.1)
H22: at (-0.794, 4.584, 0.502); moved by (-0.042, 0.005, 0.016); force (20.5, -14.5, -2.5); work (0.5)
H23: at (0.254, 2.340, -0.824); moved by (-0.013, -0.026, 0.066); force (-3.8, 3.5, -5.3); work (0.2)
H24: at (1.859, -2.518, -0.517); moved by (0.051, -0.029, 0.032); force (-37.2, 33.7, -47.2); work (2.2)
H25: at (2.071, -1.795, -2.234); moved by (-0.013, 0.005, 0.008); force (-5.9, 2.8, -2.1); work (0.0)
H26: at (-1.264, -1.426, -3.099); moved by (-0.031, 0.009, 0.009); force (5.3, 3.5, 1.2); work (0.1)
H27: at (0.423, -0.645, -3.433); moved by (0.076, 0.059, -0.009); force (-50.3, -13.6, 33.1); work (2.5)
H28: at (-0.787, 0.089, -2.383); moved by (0.044, -0.022, -0.001); force (-24.0, 49.8, 19.7); work (1.1)

Sum of the work: 57.4 kcal/mol. Energy above the relaxed shape: 54.9 kcal/mol

## CC(=O)CCOCCF

C1: at (0.755, 3.164, 1.636); moved by (0.055, -0.097, -0.019); force (-9.6, 86.9, -49.2); work (4.0)
C2: at (0.385, 1.800, 1.550); moved by (0.054, 0.000, -0.110); force (-19.2, -19.8, 190.8); work (11.0)
O3: at (0.133, 1.348, 2.708); moved by (0.024, 0.151, 0.020); force (6.3, -17.6, -49.8); work (1.8)
C4: at (0.106, 1.083, 0.412); moved by (-0.143, -0.040, 0.100); force (164.4, 110.8, -112.5); work (19.6)
C5: at (-0.159, -0.213, 0.418); moved by (-0.014, 0.117, 0.007); force (-49.8, -255.3, 12.4); work (14.5)
O6: at (-0.174, -0.812, -0.934); moved by (0.012, 0.038, -0.032); force (-13.8, 14.4, 10.1); work (0.0)
C7: at (-0.633, -2.177, -0.985); moved by (-0.061, 0.025, -0.069); force (206.1, 2.4, 3.9); work (6.4)
C8: at (-0.432, -2.666, -2.417); moved by (0.046, 0.058, -0.097); force (-19.7, -44.1, 59.3); work (4.6)
F9: at (0.888, -2.831, -2.753); moved by (0.041, 0.041, -0.060); force (-9.6, 11.5, -2.3); work (-0.1)
H10: at (-0.041, 3.709, 1.063); moved by (0.008, -0.120, -0.042); force (15.7, -1.7, 1.4); work (-0.1)
H11: at (0.657, 3.592, 2.622); moved by (-0.110, -0.036, -0.051); force (8.6, -11.2, 6.6); work (0.4)
H12: at (1.689, 3.439, 1.159); moved by (0.037, 0.036, 0.016); force (5.0, 0.1, -1.3); work (-0.1)
H13: at (1.161, 1.213, -0.269); moved by (-0.057, -0.002, -0.084); force (-48.1, -5.1, 35.1); work (0.1)
H14: at (-0.443, 1.695, -0.189); moved by (0.018, 0.028, 0.127); force (-52.7, 29.7, -42.0); work (2.7)
H15: at (-1.181, -0.342, 0.822); moved by (-0.059, 0.087, -0.074); force (7.2, -10.3, 3.8); work (0.8)
H16: at (0.549, -0.998, 1.001); moved by (-0.028, -0.117, -0.018); force (-31.4, 54.8, -15.8); work (2.6)
H17: at (0.138, -2.828, -0.235); moved by (0.064, -0.031, 0.025); force (-44.6, 32.3, -42.6); work (2.5)
H18: at (-1.525, -2.311, -0.627); moved by (0.082, 0.000, -0.060); force (-123.4, -12.7, 39.6); work (6.2)
H19: at (-0.923, -3.674, -2.416); moved by (0.033, 0.026, -0.026); force (9.5, 18.1, -11.0); work (-0.5)
H20: at (-0.987, -1.974, -2.985); moved by (-0.042, 0.055, 0.031); force (-0.8, 17.0, -36.2); work (0.1)

Sum of the work: 76.5 kcal/mol. Energy above the relaxed shape: 75.5 kcal/mol

## CSCC(=O)C[C@@H](O)C#N

C1: at (2.716, -1.347, 0.015); moved by (0.023, 0.100, 0.122); force (-90.2, -102.6, -45.8); work (9.0)
S2: at (2.158, -0.277, 1.315); moved by (0.017, 0.192, 0.013); force (-9.6, -22.5, -3.7); work (2.3)
C3: at (0.467, -0.961, 1.383); moved by (0.022, 0.127, -0.067); force (33.6, -105.7, 96.5); work (9.6)
C4: at (-0.265, -0.538, 0.265); moved by (0.076, 0.032, -0.012); force (-108.0, -31.6, -170.5); work (3.6)
O5: at (-0.532, -1.278, -0.834); moved by (-0.055, -0.038, -0.103); force (42.4, 61.7, 116.3); work (8.3)
C6: at (-0.937, 0.848, 0.253); moved by (-0.033, 0.022, -0.137); force (84.4, -81.6, -109.2); work (-5.2)
C7: at (-1.424, 1.302, -1.130); moved by (-0.015, -0.030, -0.172); force (-108.7, 90.0, 185.4); work (16.5)
O8: at (-2.437, 0.626, -1.605); moved by (0.051, 0.057, -0.163); force (-32.0, -73.1, -40.9); work (-0.4)
C9: at (-1.972, 2.827, -0.765); moved by (-0.104, 0.103, 0.059); force (88.4, -302.7, -34.7); work (21.2)
N10: at (-2.214, 3.881, -0.829); moved by (-0.025, 0.057, -0.147); force (-61.1, 247.0, -1.7); work (-7.9)
H11: at (2.644, -2.631, 0.084); moved by (-0.045, -0.126, -0.058); force (4.8, 82.5, 20.2); work (5.9)
H12: at (2.082, -1.283, -0.950); moved by (0.012, -0.013, 0.030); force (18.7, 12.0, 35.4); work (-0.6)
H13: at (3.665, -1.146, -0.251); moved by (-0.045, -0.017, 0.066); force (75.3, 19.9, -15.1); work (2.4)
H14: at (0.085, -0.646, 2.409); moved by (0.024, 0.052, 0.018); force (1.5, -0.3, -36.1); work (0.3)
H15: at (0.483, -2.285, 1.503); moved by (0.044, -0.110, 0.044); force (3.5, 91.8, -15.7); work (5.3)
H16: at (-1.611, 0.856, 0.909); moved by (0.119, 0.050, -0.195); force (-140.2, -9.2, 117.9); work (20.1)
H17: at (-0.229, 1.381, 0.719); moved by (-0.092, -0.107, -0.076); force (64.8, 71.6, 20.5); work (7.6)
H18: at (-0.572, 1.401, -1.517); moved by (0.008, 0.071, 0.154); force (142.4, 23.9, -119.2); work (7.8)
H19: at (-2.123, -0.323, -1.656); moved by (0.000, -0.013, -0.061); force (-10.2, 28.9, 0.4); work (0.2)

Sum of the work: 105.8 kcal/mol. Energy above the relaxed shape: 114.1 kcal/mol

## COC(=O)/C(O)=C/C(=O)Cc1cccs1

C1: at (1.600, -4.504, 1.028); moved by (0.000, 0.000, 0.000); force (1.5, 2.2, -2.4); work (0.0)
O2: at (0.446, -3.655, 0.982); moved by (0.000, 0.000, 0.000); force (-11.4, 12.9, -3.1); work (0.0)
C3: at (0.621, -2.540, 0.282); moved by (0.000, 0.000, 0.000); force (56.6, -17.9, -10.2); work (0.0)
O4: at (1.639, -2.230, -0.282); moved by (0.000, 0.000, 0.000); force (34.4, -10.2, -7.8); work (0.0)
C5: at (-0.404, -1.588, 0.139); moved by (0.210, 0.097, -0.128); force (-178.7, -186.8, 165.7); work (38.4)
O6: at (-1.662, -2.172, 0.910); moved by (0.000, 0.000, 0.000); force (61.4, 24.4, -35.5); work (0.0)
C7: at (-0.592, -0.496, -0.382); moved by (0.000, 0.000, 0.000); force (33.6, 154.5, -94.4); work (0.0)
C8: at (-1.781, 0.334, -0.413); moved by (0.000, 0.000, 0.000); force (-28.5, 0.7, 9.3); work (0.0)
O9: at (-2.828, -0.007, 0.142); moved by (0.000, 0.000, 0.000); force (11.8, 10.8, -10.0); work (0.0)
C10: at (-1.705, 1.654, -1.154); moved by (0.000, 0.000, 0.000); force (2.4, -1.3, 0.0); work (0.0)
C11: at (-0.644, 2.546, -0.590); moved by (0.000, 0.000, 0.000); force (0.6, -0.1, 0.5); work (0.0)
C12: at (0.566, 2.872, -1.138); moved by (0.000, 0.000, 0.000); force (0.1, -0.1, -0.1); work (0.0)
C13: at (1.351, 3.705, -0.295); moved by (0.000, 0.000, 0.000); force (0.5, -0.1, -1.2); work (0.0)
C14: at (0.722, 3.991, 0.881); moved by (0.000, 0.000, 0.000); force (-0.8, -0.3, 0.3); work (0.0)
S15: at (-0.821, 3.254, 0.969); moved by (0.000, 0.000, 0.000); force (0.2, 0.1, 0.3); work (0.0)
H16: at (1.307, -5.357, 1.629); moved by (0.000, 0.000, 0.000); force (-0.9, 0.7, 0.1); work (0.0)
H17: at (2.434, -3.977, 1.482); moved by (0.000, 0.000, 0.000); force (0.2, -0.1, 0.1); work (0.0)
H18: at (1.878, -4.814, 0.024); moved by (0.000, 0.000, 0.000); force (0.0, 0.0, 0.3); work (0.0)
H19: at (-2.375, -1.496, 0.801); moved by (0.000, 0.000, 0.000); force (16.3, -7.8, -1.7); work (0.0)
H20: at (0.321, -0.182, -0.861); moved by (0.000, 0.000, 0.000); force (0.6, 19.4, -10.8); work (0.0)
H21: at (-1.461, 1.449, -2.198); moved by (0.000, 0.000, 0.000); force (0.3, -0.1, -0.5); work (0.0)
H22: at (-2.691, 2.113, -1.113); moved by (0.000, 0.000, 0.000); force (0.0, -0.9, 0.4); work (0.0)
H23: at (0.877, 2.526, -2.113); moved by (0.000, 0.000, 0.000); force (0.1, 0.1, 0.1); work (0.0)
H24: at (2.332, 4.073, -0.552); moved by (0.000, 0.000, 0.000); force (-0.3, 0.0, 0.2); work (0.0)
H25: at (1.077, 4.599, 1.695); moved by (0.000, 0.000, 0.000); force (0.0, 0.1, 0.2); work (0.0)

Sum of the work: 38.4 kcal/mol. Energy above the relaxed shape: 43.9 kcal/mol

## NC[C@@H](C[SiH3])C(=O)O

N1: at (2.132, 0.055, 1.077); moved by (-0.020, -0.015, -0.064); force (71.1, -50.3, 48.5); work (1.9)
C2: at (1.190, -0.414, 0.094); moved by (0.048, -0.013, -0.091); force (-103.1, 42.6, 135.1); work (8.9)
C3: at (0.064, 0.772, -0.128); moved by (-0.073, 0.061, -0.004); force (79.7, -61.1, 8.9); work (4.8)
C4: at (-0.753, 0.388, -1.284); moved by (0.017, 0.034, 0.016); force (-52.6, 8.8, -19.2); work (0.5)
Si5: at (-1.710, -1.239, -1.140); moved by (0.025, 0.013, -0.008); force (0.9, -22.4, 15.3); work (0.2)
C6: at (-0.764, 1.077, 1.117); moved by (-0.066, -0.037, 0.021); force (321.7, -65.5, -12.8); work (9.5)
O7: at (-1.802, 1.362, 1.004); moved by (0.062, -0.033, -0.016); force (-337.9, 82.9, -17.4); work (11.7)
O8: at (-0.075, 1.160, 2.232); moved by (-0.034, -0.009, -0.027); force (68.5, -17.6, 46.5); work (1.7)
H9: at (2.797, 0.670, 0.638); moved by (-0.003, -0.032, -0.052); force (7.8, 7.6, 0.1); work (0.1)
H10: at (2.787, -0.783, 1.533); moved by (0.094, -0.083, 0.025); force (-54.3, 62.9, -40.0); work (5.7)
H11: at (1.561, -0.763, -0.737); moved by (-0.016, -0.013, 0.017); force (45.8, -36.0, -107.3); work (1.0)
H12: at (0.678, -1.231, 0.648); moved by (0.051, 0.018, 0.009); force (-0.3, 4.5, -18.5); work (0.1)
H13: at (0.716, 1.598, -0.382); moved by (0.000, -0.009, -0.001); force (-3.9, 17.4, 3.5); work (0.1)
H14: at (-1.520, 1.199, -1.419); moved by (-0.026, 0.043, 0.019); force (12.4, -19.0, -4.3); work (0.6)
H15: at (-0.171, 0.320, -2.191); moved by (0.001, 0.023, 0.022); force (5.9, 3.2, -7.5); work (0.0)
H16: at (-0.815, -2.480, -1.410); moved by (0.040, -0.079, 0.031); force (-12.9, 22.6, 2.7); work (1.1)
H17: at (-2.841, -1.270, -2.082); moved by (0.009, -0.013, 0.016); force (1.9, 1.0, -4.4); work (0.0)
H18: at (-2.330, -1.460, 0.233); moved by (-0.078, -0.027, -0.003); force (10.8, 4.7, -14.0); work (0.5)
H19: at (0.943, 0.837, 2.161); moved by (0.058, -0.030, 0.050); force (-61.6, 13.7, -15.3); work (2.4)

Sum of the work: 50.8 kcal/mol. Energy above the relaxed shape: 49.3 kcal/mol